## Calculated conformers (gas phase, atoms numbered as in the SMILES, hydrogens last, ±0.1 kcal/mol)

### COC(=O)/C=C/C=C\B(O)O

conformer	shape	energy above the lowest (kcal/mol)
1	C1-O2-C3-O4 1°; O2-C3-C5-C6 179°; C5-C6-C7-C8 179°; C7-C8-B9-O10 3°; C8-B9-O10-H19 -180°	0.00
2	C1-O2-C3-O4 0°; O2-C3-C5-C6 0°; C5-C6-C7-C8 -180°; C7-C8-B9-O10 179°; C8-B9-O10-H19 0°	0.26
3	C1-O2-C3-O4 -1°; O2-C3-C5-C6 -2°; C5-C6-C7-C8 -175°; C7-C8-B9-O10 36°; C8-B9-O10-H19 4°	1.27
4	C1-O2-C3-O4 0°; O2-C3-C5-C6 180°; C5-C6-C7-C8 -177°; C7-C8-B9-O10 -137°; C8-B9-O10-H19 4°	2.70

### COC(=O)/C=C\C=C/B(O)O

conformer	shape	energy above the lowest (kcal/mol)
1	C1-O2-C3-O4 0°; O2-C3-C5-C6 180°; C5-C6-C7-C8 180°; C7-C8-B9-O10 -179°; C8-B9-O10-H19 0°	0.00
2	C1-O2-C3-O4 0°; O2-C3-C5-C6 176°; C5-C6-C7-C8 175°; C7-C8-B9-O10 -40°; C8-B9-O10-H19 -4°	1.30
3	C1-O2-C3-O4 0°; O2-C3-C5-C6 178°; C5-C6-C7-C8 -179°; C7-C8-B9-O10 179°; C8-B9-O10-H19 -180°	2.78
4	C1-O2-C3-O4 0°; O2-C3-C5-C6 8°; C5-C6-C7-C8 179°; C7-C8-B9-O10 -179°; C8-B9-O10-H19 180°	4.35

### COC(=O)/C=C\C=C\B(O)O

conformer	shape	energy above the lowest (kcal/mol)
1	C1-O2-C3-O4 0°; O2-C3-C5-C6 -180°; C5-C6-C7-C8 180°; C7-C8-B9-O10 -2°; C8-B9-O10-H19 0°	0.00
2	C1-O2-C3-O4 0°; O2-C3-C5-C6 -180°; C5-C6-C7-C8 -180°; C7-C8-B9-O10 0°; C8-B9-O10-H19 180°	1.12
3	C1-O2-C3-O4 0°; O2-C3-C5-C6 -6°; C5-C6-C7-C8 -179°; C7-C8-B9-O10 1°; C8-B9-O10-H19 -180°	2.17

### CS(=O)(=O)c1nnsc1OCC=O

conformer	shape	energy above the lowest (kcal/mol)
1	C1-S2-C5-N6 7°; S8-C9-O10-C11 151°; C9-O10-C11-C12 -60°; O10-C11-C12-O13 -5°	0.00
2	C1-S2-C5-N6 8°; S8-C9-O10-C11 167°; C9-O10-C11-C12 -166°; O10-C11-C12-O13 1°	2.05
3	C1-S2-C5-N6 5°; S8-C9-O10-C11 171°; C9-O10-C11-C12 -172°; O10-C11-C12-O13 178°	2.30
4	C1-S2-C5-N6 100°; S8-C9-O10-C11 94°; C9-O10-C11-C12 -78°; O10-C11-C12-O13 4°	2.39
5	C1-S2-C5-N6 -54°; S8-C9-O10-C11 12°; C9-O10-C11-C12 73°; O10-C11-C12-O13 -6°	3.05